Computed conformers (isolated molecules, atoms numbered as in the SMILES, hydrogens last, ±0.4 kJ/mol)

COC(=O)Nc1nc(N(C(=O)CO)c2nnc(Cl)o2)no1:

{"conformer": "1", "shape": "C1-O2-C3-O4 0°; O2-C3-N5-C6 -179°; C3-N5-C6-N7 4°; N7-C8-N9-C10 -163°; C8-N9-C10-O11 177°; hydrogen bond O13-H···O11 2.03 Å", "relative_energy_kj_per_mol": 0.00}
{"conformer": "2", "shape": "C1-O2-C3-O4 0°; O2-C3-N5-C6 180°; C3-N5-C6-N7 178°; N7-C8-N9-C10 75°; C8-N9-C10-O11 1°; hydrogen bond O13-H···O11 2.04 Å", "relative_energy_kj_per_mol": 3.62}
{"conformer": "3", "shape": "C1-O2-C3-O4 1°; O2-C3-N5-C6 179°; C3-N5-C6-N7 -179°; N7-C8-N9-C10 73°; C8-N9-C10-O11 3°; hydrogen bond O13-H···N15 1.95 Å", "relative_energy_kj_per_mol": 5.92}
{"conformer": "4", "shape": "C1-O2-C3-O4 0°; O2-C3-N5-C6 178°; C3-N5-C6-N7 178°; N7-C8-N9-C10 159°; C8-N9-C10-O11 0°; hydrogen bond O13-H···O11 2.03 Å", "relative_energy_kj_per_mol": 6.30}
{"conformer": "5", "shape": "C1-O2-C3-O4 0°; O2-C3-N5-C6 177°; C3-N5-C6-N7 -1°; N7-C8-N9-C10 -98°; C8-N9-C10-O11 -1°; hydrogen bond O13-H···N15 1.95 Å", "relative_energy_kj_per_mol": 10.81}

COC(=O)Nc1nc[nH]c1C[C@H](O)[C@]1(C(C)=O)CCCCCN1:

{"conformer": "1", "shape": "C1-O2-C3-O4 0°; O2-C3-N5-C6 -168°; C3-N5-C6-N7 129°; N9-C10-C11-C12 39°; C10-C11-C12-O13 -65°; hydrogen bond N9-H···O13 2.10 Å; hydrogen bond O13-H···N23 1.99 Å", "relative_energy_kj_per_mol": 0.00}
{"conformer": "2", "shape": "C1-O2-C3-O4 4°; O2-C3-N5-C6 -11°; C3-N5-C6-N7 -140°; N9-C10-C11-C12 -127°; C10-C11-C12-O13 -155°; hydrogen bond O13-H···N23 2.03 Å", "relative_energy_kj_per_mol": 5.31}
{"conformer": "3", "shape": "C1-O2-C3-O4 0°; O2-C3-N5-C6 -171°; C3-N5-C6-N7 137°; N9-C10-C11-C12 123°; C10-C11-C12-O13 -60°", "relative_energy_kj_per_mol": 8.64}
{"conformer": "4", "shape": "C1-O2-C3-O4 1°; O2-C3-N5-C6 -171°; C3-N5-C6-N7 154°; N9-C10-C11-C12 -95°; C10-C11-C12-O13 178°; hydrogen bond N9-H···O17 2.05 Å", "relative_energy_kj_per_mol": 10.55}
{"conformer": "5", "shape": "C1-O2-C3-O4 0°; O2-C3-N5-C6 -168°; C3-N5-C6-N7 129°; N9-C10-C11-C12 -65°; C10-C11-C12-O13 -51°; hydrogen bond O13-H···O4 1.87 Å", "relative_energy_kj_per_mol": 26.28}

COC(=O)Nc1nc[nH]c1C[C@H](O)[C@@]1(C(C)=O)CCCCCN1:

{"conformer": "1", "shape": "C1-O2-C3-O4 1°; O2-C3-N5-C6 -169°; C3-N5-C6-N7 137°; N9-C10-C11-C12 -88°; C10-C11-C12-O13 -134°; hydrogen bond N9-H···O17 2.03 Å; hydrogen bond O13-H···O4 1.98 Å", "relative_energy_kj_per_mol": 0.00}
{"conformer": "2", "shape": "C1-O2-C3-O4 0°; O2-C3-N5-C6 -20°; C3-N5-C6-N7 -115°; N9-C10-C11-C12 -68°; C10-C11-C12-O13 68°; hydrogen bond O13-H···O17 1.79 Å", "relative_energy_kj_per_mol": 3.25}
{"conformer": "3", "shape": "C1-O2-C3-O4 0°; O2-C3-N5-C6 170°; C3-N5-C6-N7 -141°; N9-C10-C11-C12 -58°; C10-C11-C12-O13 51°; hydrogen bond N9-H···O13 2.24 Å; hydrogen bond O13-H···N23 2.07 Å", "relative_energy_kj_per_mol": 8.81}
{"conformer": "4", "shape": "C1-O2-C3-O4 1°; O2-C3-N5-C6 -169°; C3-N5-C6-N7 146°; N9-C10-C11-C12 -87°; C10-C11-C12-O13 -162°; hydrogen bond N9-H···O17 2.24 Å", "relative_energy_kj_per_mol": 13.18}
{"conformer": "5", "shape": "C1-O2-C3-O4 1°; O2-C3-N5-C6 -175°; C3-N5-C6-N7 -150°; N9-C10-C11-C12 -99°; C10-C11-C12-O13 -59°; hydrogen bond O13-H···N23 1.99 Å; hydrogen bond N23-H···O17 2.00 Å", "relative_energy_kj_per_mol": 25.53}

COC(=O)Nc1ncc(C)nc1CN:

{"conformer": "1", "shape": "C1-O2-C3-O4 -1°; O2-C3-N5-C6 175°; C3-N5-C6-N7 -35°; N11-C12-C13-N14 -123°; C12-C13-N14-H25 66°; hydrogen bond N5-H···N14 2.10 Å", "relative_energy_kj_per_mol": 0.00}
{"conformer": "2", "shape": "C1-O2-C3-O4 1°; O2-C3-N5-C6 167°; C3-N5-C6-N7 -125°; N11-C12-C13-N14 -39°; C12-C13-N14-H25 51°", "relative_energy_kj_per_mol": 0.74}
{"conformer": "3", "shape": "C1-O2-C3-O4 2°; O2-C3-N5-C6 11°; C3-N5-C6-N7 30°; N11-C12-C13-N14 122°; C12-C13-N14-H25 174°; hydrogen bond N5-H···N14 2.09 Å", "relative_energy_kj_per_mol": 1.80}
{"conformer": "4", "shape": "C1-O2-C3-O4 -2°; O2-C3-N5-C6 15°; C3-N5-C6-N7 117°; N11-C12-C13-N14 -64°; C12-C13-N14-H25 58°", "relative_energy_kj_per_mol": 8.27}

COC(=O)Nc1nccc(O)c1S(=O)(=O)c1nnn[nH]1:

{"conformer": "1", "shape": "C1-O2-C3-O4 -1°; O2-C3-N5-C6 170°; C3-N5-C6-N7 -120°; C9-C10-O11-H27 -166°; C10-C12-S13-O14 -34°; hydrogen bond O11-H···O14 1.88 Å; hydrogen bond N20-H···O4 1.83 Å", "relative_energy_kj_per_mol": 0.00}
{"conformer": "2", "shape": "C1-O2-C3-O4 2°; O2-C3-N5-C6 21°; C3-N5-C6-N7 -62°; C9-C10-O11-H27 178°; C10-C12-S13-O14 -7°; hydrogen bond N5-H···O15 2.02 Å; hydrogen bond O11-H···O14 1.75 Å; hydrogen bond N20-H···O4 2.10 Å", "relative_energy_kj_per_mol": 10.29}
{"conformer": "3", "shape": "C1-O2-C3-O4 1°; O2-C3-N5-C6 178°; C3-N5-C6-N7 -34°; C9-C10-O11-H27 178°; C10-C12-S13-O14 -140°; hydrogen bond N5-H···O14 2.05 Å; hydrogen bond O11-H···O15 1.76 Å", "relative_energy_kj_per_mol": 17.00}
{"conformer": "4", "shape": "C1-O2-C3-O4 -3°; O2-C3-N5-C6 -14°; C3-N5-C6-N7 -118°; C9-C10-O11-H27 -167°; C10-C12-S13-O14 -24°; hydrogen bond O11-H···O14 1.79 Å", "relative_energy_kj_per_mol": 23.62}

COC(=O)Nc1ncn(C(=O)CC2(F)CCCCC2)c1SC:

{"conformer": "1", "shape": "C1-O2-C3-O4 0°; O2-C3-N5-C6 -173°; C3-N5-C6-N7 130°; C8-N9-C10-O11 -158°; N9-C10-C12-C13 75°; C12 on C13 equatorial; F14 on C13 axial", "relative_energy_kj_per_mol": 0.00}
{"conformer": "2", "shape": "C1-O2-C3-O4 0°; O2-C3-N5-C6 169°; C3-N5-C6-N7 -127°; C8-N9-C10-O11 -19°; N9-C10-C12-C13 -84°; C12 on C13 equatorial; F14 on C13 axial", "relative_energy_kj_per_mol": 8.31}
{"conformer": "3", "shape": "C1-O2-C3-O4 0°; O2-C3-N5-C6 -175°; C3-N5-C6-N7 -37°; C8-N9-C10-O11 163°; N9-C10-C12-C13 -77°; C12 on C13 equatorial; F14 on C13 axial", "relative_energy_kj_per_mol": 11.33}
{"conformer": "4", "shape": "C1-O2-C3-O4 2°; O2-C3-N5-C6 -7°; C3-N5-C6-N7 44°; C8-N9-C10-O11 -2°; N9-C10-C12-C13 178°; C12 on C13 equatorial; F14 on C13 axial", "relative_energy_kj_per_mol": 15.47}
{"conformer": "5", "shape": "C1-O2-C3-O4 -1°; O2-C3-N5-C6 179°; C3-N5-C6-N7 6°; C8-N9-C10-O11 -165°; N9-C10-C12-C13 -110°; C12 on C13 equatorial; F14 on C13 axial", "relative_energy_kj_per_mol": 16.02}